# Conformers (computed, gas phase, atoms numbered as in the SMILES, hydrogens last, from a machine-learned potential, ±0.1 kcal/mol)

## C1CO[C@H]2CCC[C@@H]2C1

| conformer | shape | ΔE (kcal/mol) |
| --- | --- | --- |
| 1 | C5 on C4 equatorial; C7 on C8 equatorial | 0.00 |
| 2 | differs in other angles | 5.96 |

## C1CN[C@H]2CCCO[C@@H]2C1

| conformer | shape | ΔE (kcal/mol) |
| --- | --- | --- |
| 1 | C5 on C4 equatorial; O8 on C9 equatorial; N3 on C4 equatorial; C10 on C9 equatorial | 0.00 |
| 2 | differs in other angles | 6.76 |

## C1CO[C@H]2CCCNCC[C@H]2C1

| conformer | shape | ΔE (kcal/mol) |
| --- | --- | --- |
| 1 | C5 on C4 axial; C10 on C11 equatorial | 0.00 |
| 2 | C5 on C4 axial; C10 on C11 equatorial | 1.51 |
| 3 | C5 on C4 equatorial; C10 on C11 axial | 2.80 |
| 4 | hydrogen bond N8-H···O3 2.17 Å | 4.01 |
| 5 | differs in other angles | 4.44 |

## C1CO[C@H]2CCCNCC[C@@H]2C1

| conformer | shape | ΔE (kcal/mol) |
| --- | --- | --- |
| 1 | C5 on C4 equatorial; C10 on C11 equatorial | 0.00 |
| 2 | differs in other angles | 4.11 |
| 3 | differs in other angles | 4.82 |
| 4 | differs in other angles | 5.88 |
| 5 | differs in other angles | 6.40 |

## C1CO[C@@H]2CCCNCC[C@@H]2OC1

| conformer | shape | ΔE (kcal/mol) |
| --- | --- | --- |
| 1 | differs in other angles | 0.00 |
| 2 | differs in other angles | 0.76 |
| 3 | differs in other angles | 1.47 |
| 4 | differs in other angles | 2.24 |
| 5 | differs in other angles | 2.52 |

## C1CO[C@H]2CCCOC[C@H]2C1

| conformer | shape | ΔE (kcal/mol) |
| --- | --- | --- |
| 1 | differs in other angles | 0.00 |
| 2 | differs in other angles | 0.51 |
| 3 | differs in other angles | 0.96 |
| 4 | differs in other angles | 4.01 |